# Enthalpies of isomers of C14H21N5OS4, computed (isolated molecules, 298.15 K, from a machine-learned potential, ±1.4 kJ/mol)

| isomer | enthalpy above the lowest of these (kJ/mol) |
| --- | --- |
| CO[C@H]1SCC[C@H]1S[C@H](c1csnn1)N(C)c1nnc(C(C)C)s1 | 12.4 |
| CO[C@H]1SCC[C@@H]1S[C@@H](c1csnn1)N(C)c1nnc(C(C)C)s1 | 7.9 |
| CO[C@H]1SCC[C@@H]1S[C@H](c1csnn1)N(C)c1nnc(C(C)C)s1 | 2.8 |
| CO[C@H]1SCC[C@H]1S[C@@H](c1csnn1)N(C)c1nnc(C(C)C)s1 | 0.0 |